Calculated effects of one substituent (isolated molecules, 298.15 K, ±2 kJ/mol)

**Bond dissociation enthalpy**

substituent	molecule	product	bond dissociation enthalpy (kJ/mol)
methoxymethyl	COCC[SiH3]	[CH2]COC + [SiH3]	363.1
dihydroxyboryl	OB(O)C[SiH3]	[CH2]B(O)O + [SiH3]	358.2
cyclopropyl	[SiH3]CC1CC1	[SiH3] + [CH2]C1CC1	346.5
amino	NC[SiH3]	[CH2]N + [SiH3]	316.5
chloro	[SiH3]CCl	[SiH3] + [CH2]Cl	346.9
4-aminophenyl	Nc1ccc(C[SiH3])cc1	[CH2]c1ccc(N)cc1 + [SiH3]	308.9
fluoro	FC[SiH3]	[CH2]F + [SiH3]	342.5
difluoromethyl	FC(F)C[SiH3]	[CH2]C(F)F + [SiH3]	370.0
ethyl	CCC[SiH3]	[CH2]CC + [SiH3]	357.5
carboxy	O=C(O)C[SiH3]	[CH2]C(=O)O + [SiH3]	346.9
methylthio	CSC[SiH3]	[CH2]SC + [SiH3]	327.8
phenyl	[SiH3]Cc1ccccc1	[SiH3] + [CH2]c1ccccc1	314.0

substituent	molecule	product	bond dissociation enthalpy (kJ/mol)
methylthio	CSCN(C)C(=O)CC1CC1	CSCN(C)C(=O)[CH]C1CC1 + [H]	381.6
acetamido	CC(=O)NCN(C)C(=O)CC1CC1	CC(=O)NCN(C)C(=O)[CH]C1CC1 + [H]	378.1
H	CN(C)C(=O)CC1CC1	CN(C)C(=O)[CH]C1CC1 + [H]	380.3
ethynyl	C#CCN(C)C(=O)CC1CC1	C#CCN(C)C(=O)[CH]C1CC1 + [H]	379.5
trifluoromethyl	CN(CC(F)(F)F)C(=O)CC1CC1	CN(CC(F)(F)F)C(=O)[CH]C1CC1 + [H]	378.9
hydroxy	CN(CO)C(=O)CC1CC1	CN(CO)C(=O)[CH]C1CC1 + [H]	378.0
phenyl	CN(Cc1ccccc1)C(=O)CC1CC1	CN(Cc1ccccc1)C(=O)[CH]C1CC1 + [H]	381.2
carbamoyl	CN(CC(N)=O)C(=O)CC1CC1	CN(CC(N)=O)C(=O)[CH]C1CC1 + [H]	378.1
acetoxy	CC(=O)OCN(C)C(=O)CC1CC1	CC(=O)OCN(C)C(=O)[CH]C1CC1 + [H]	379.8
cyano	CN(CC#N)C(=O)CC1CC1	CN(CC#N)C(=O)[CH]C1CC1 + [H]	379.1
cyclopropyl	CN(CC1CC1)C(=O)CC1CC1	CN(CC1CC1)C(=O)[CH]C1CC1 + [H]	380.0
fluoromethyl	CN(CCF)C(=O)CC1CC1	CN(CCF)C(=O)[CH]C1CC1 + [H]	379.2

**Loss of water**

substituent	molecule	product	reaction enthalpy (kJ/mol)
acetoxy	CC(=O)OCC(C)CO	C=C(C)COC(C)=O + O	44.2
trifluoromethyl	CC(CO)CC(F)(F)F	C=C(C)CC(F)(F)F + O	31.0
methylthio	CSCC(C)CO	C=C(C)CSC + O	27.9
H	CC(C)CO	C=C(C)C + O	25.2
acetamido	CC(=O)NCC(C)CO	C=C(C)CNC(C)=O + O	47.9
carboxymethyl	CC(CO)CCC(=O)O	C=C(C)CCC(=O)O + O	33.5
cyanomethyl	CC(CO)CCC#N	C=C(C)CCC#N + O	30.6
amino	CC(CN)CO	C=C(C)CN + O	38.6
allyl	C=CCCC(C)CO	C=CCCC(=C)C + O	26.3
carboxy	CC(CO)CC(=O)O	C=C(C)CC(=O)O + O	35.8
methoxy	COCC(C)CO	C=C(C)COC + O	37.6
formyl	CC(CO)CC=O	C=C(C)CC=O + O	34.1